Conformers (calculated, gas phase, atoms numbered as in the SMILES, hydrogens last, ±0.1 kcal/mol)

NC[C@@]1(Sc2ccc3ccccc3c2)CC[C@@H](NO)OC1:

conformer	shape	energy above the lowest (kcal/mol)
1	H22-N1-C2-C3 -168°; N1-C2-C3-S4 -66°; C2-C3-S4-C5 121°; C3-S4-C5-C6 107°; C16-C17-N18-O19 67°; C2 on C3 axial; S4 on C3 equatorial; N18 on C17 equatorial; hydrogen bond O19-H···O20 2.18 Å	0.00
2	H22-N1-C2-C3 165°; N1-C2-C3-S4 58°; C2-C3-S4-C5 -111°; C3-S4-C5-C6 69°; C16-C17-N18-O19 67°; C2 on C3 axial; S4 on C3 equatorial; N18 on C17 equatorial; hydrogen bond O19-H···O20 2.17 Å	0.31
3	H22-N1-C2-C3 88°; N1-C2-C3-S4 70°; C2-C3-S4-C5 177°; C3-S4-C5-C6 91°; C16-C17-N18-O19 62°; C2 on C3 axial; S4 on C3 equatorial; N18 on C17 equatorial	0.65
4	H22-N1-C2-C3 -56°; N1-C2-C3-S4 68°; C2-C3-S4-C5 -179°; C3-S4-C5-C6 84°; C16-C17-N18-O19 66°	2.72
5	H22-N1-C2-C3 180°; N1-C2-C3-S4 -63°; C2-C3-S4-C5 -69°; C3-S4-C5-C6 89°; C16-C17-N18-O19 176°; hydrogen bond O19-H···O20 2.15 Å	3.00

NC[C@@]1(Sc2ccc3ccccc3c2)CC[C@H](NO)OC1:

conformer	shape	energy above the lowest (kcal/mol)
1	H22-N1-C2-C3 74°; N1-C2-C3-S4 56°; C2-C3-S4-C5 66°; C3-S4-C5-C6 98°; C16-C17-N18-O19 175°; C2 on C3 equatorial; S4 on C3 axial; N18 on C17 equatorial	0.00
2	H22-N1-C2-C3 -89°; N1-C2-C3-S4 -179°; C2-C3-S4-C5 -72°; C3-S4-C5-C6 95°; C16-C17-N18-O19 -178°; C2 on C3 equatorial; S4 on C3 axial; N18 on C17 equatorial; hydrogen bond O19-H···O20 2.16 Å	0.14
3	H22-N1-C2-C3 -167°; N1-C2-C3-S4 64°; C2-C3-S4-C5 -89°; C3-S4-C5-C6 96°; C16-C17-N18-O19 -177°; C2 on C3 equatorial; S4 on C3 axial; N18 on C17 equatorial; hydrogen bond O19-H···O20 2.15 Å	1.87
4	H22-N1-C2-C3 -35°; N1-C2-C3-S4 52°; C2-C3-S4-C5 61°; C3-S4-C5-C6 -79°; C16-C17-N18-O19 -66°	1.92
5	H22-N1-C2-C3 -69°; N1-C2-C3-S4 -61°; C2-C3-S4-C5 -66°; C3-S4-C5-C6 87°; C16-C17-N18-O19 70°	2.95

CC(=O)NCS(=O)(=O)NCCN:

conformer	shape	energy above the lowest (kcal/mol)
1	C1-C2-N4-C5 173°; C2-N4-C5-S6 -114°; N4-C5-S6-O7 -177°; C5-S6-N9-C10 76°; S6-N9-C10-C11 -99°	0.00
2	C1-C2-N4-C5 -171°; C2-N4-C5-S6 95°; N4-C5-S6-O7 -177°; C5-S6-N9-C10 -85°; S6-N9-C10-C11 -91°	1.56
3	C1-C2-N4-C5 -170°; C2-N4-C5-S6 98°; N4-C5-S6-O7 -177°; C5-S6-N9-C10 -82°; S6-N9-C10-C11 177°	2.68
4	C1-C2-N4-C5 176°; C2-N4-C5-S6 -94°; N4-C5-S6-O7 -44°; C5-S6-N9-C10 65°; S6-N9-C10-C11 159°	2.75
5	C1-C2-N4-C5 -177°; C2-N4-C5-S6 95°; N4-C5-S6-O7 -177°; C5-S6-N9-C10 83°; S6-N9-C10-C11 130°	3.12

O=C1OC[C@@H]([SiH3])[C@@H]1C1CC1:

conformer	shape	energy above the lowest (kcal/mol)
1	C5-C7-C8-C9 90°	0.00
2	C5-C7-C8-C9 -45°	1.35
3	C5-C7-C8-C9 -85°	1.48
4	C5-C7-C8-C9 61°	1.66
5	C5-C7-C8-C9 93°	1.77